Geometry and vibrations of N#Cc1ccc(CC#CCc2ccccc2)cc1, C17H13N (computed, gas phase, Å, at the energy minimum):

Vibrational wavenumbers, cm⁻¹: 7, 11, 19, 30, 77, 93, 142, 173, 212, 233, 293, 312, 329, 356, 408, 409, 412, 432, 477, 526, 551, 552, 615, 628, 652, 710, 714, 717, 747, 815, 823, 828, 838, 858, 861, 918, 944, 951, 984, 988, 999, 1007, 1019, 1040, 1050, 1100, 1129, 1160, 1173, 1195, 1199, 1210, 1211, 1224, 1225, 1243, 1300, 1323, 1328, 1343, 1362, 1366, 1443, 1472, 1480, 1489, 1533, 1547, 1613, 1635, 1654, 1660, 2280, 2319, 3036, 3045, 3070, 3091, 3170, 3175, 3178, 3188, 3193, 3197, 3208, 3209, 3209
Zero-point energy: 645.6 kJ/mol
Entropy at 298.15 K (vibrations below 60 cm^-1 counted as 60): 531.0 J/(mol K)
Rotational constants (GHz): 0.644, 0.218, 0.170

31
N#Cc1ccc(CC#CCc2ccccc2)cc1 C17H13N
C -0.446 2.518 0.684
C -2.001 -0.576 -1.036
H 1.285 3.153 3.528
C 4.188 -2.552 -1.325
H -0.816 2.298 4.518
C -1.480 -1.744 -1.738
H 0.344 -0.264 -0.293
C 0.626 -2.983 -2.288
C 2.177 -1.285 -0.732
H -2.672 1.586 3.055
C -1.756 1.962 2.619
H -0.343 2.574 -0.392
C 0.805 -1.083 -0.828
C 0.471 2.841 2.889
C 0.600 2.919 1.505
C -0.708 2.363 3.444
C -2.762 1.584 0.334
H -1.732 -1.674 -2.798
C -1.634 2.037 1.236
H 2.785 -0.628 -0.127
C 1.991 -3.196 -2.200
H -3.647 1.366 0.932
N 5.331 -2.724 -1.252
H 2.457 -4.014 -2.729
C 2.773 -2.341 -1.418
H -1.977 -2.642 -1.365
H 1.514 3.294 1.067
H 0.021 -3.646 -2.894
H -3.032 2.387 -0.355
C -2.381 0.397 -0.433
C 0.019 -1.926 -1.606